# Deprotonation enthalpies, computed (gas phase, 298.15 K, ±2 kJ/mol)

## CC(=O)NCC(=O)NCBr

| ion formed | atom | deprotonation enthalpy (kJ/mol) |
| --- | --- | --- |
| CC(=O)NCC(=O)[N-]CBr | N | 1428.4 |
| CC(=O)[N-]CC(=O)NCBr | N | 1430.0 |
| CC(=O)N[CH-]C(=O)NCBr | C | 1474.9 |
| [CH2-]C(=O)NCC(=O)NCBr | C | 1504.2 |

## N#CCC(=O)C=CCC(F)(F)F

| ion formed | atom | deprotonation enthalpy (kJ/mol) |
| --- | --- | --- |
| N#C[CH-]C(=O)C=CCC(F)(F)F | C | 1372.5 |

## NC(CF)C[N+](=O)[O-]

| ion formed | atom | deprotonation enthalpy (kJ/mol) |
| --- | --- | --- |
| NC([CH-][N+](=O)[O-])CF | C | 1455.3 |
| [NH-]C(CF)C[N+](=O)[O-] | N | 1561.9 |

## Oc1ccc(C(F)(F)F)nn1

| ion formed | atom | deprotonation enthalpy (kJ/mol) |
| --- | --- | --- |
| [O-]c1ccc(C(F)(F)F)nn1 | O | 1382.5 |

## NCCNS(=O)(=O)CF

| ion formed | atom | deprotonation enthalpy (kJ/mol) |
| --- | --- | --- |
| NCC[N-]S(=O)(=O)CF | N | 1417.2 |
| NCCNS(=O)(=O)[CH-]F | C | 1530.2 |

## COP(=O)(OC)OCC(=O)CS

| ion formed | atom | deprotonation enthalpy (kJ/mol) |
| --- | --- | --- |
| COP(=O)(OC)OCC(=O)C[S-] | S | 1408.3 |
| COP(=O)(OC)OCC(=O)[CH-]S | C | 1436.5 |
| COP(=O)(OC)O[CH-]C(=O)CS | C | 1441.9 |

## COP(=O)(OC)c1ncccc1S

| ion formed | atom | deprotonation enthalpy (kJ/mol) |
| --- | --- | --- |
| COP(=O)(OC)c1ncccc1[S-] | S | 1385.7 |

## CC(C)N1CC(C(F)(F)F)CC1=O

| ion formed | atom | deprotonation enthalpy (kJ/mol) |
| --- | --- | --- |
| CC(C)N1CC(C(F)(F)F)[CH-]C1=O | C | 1527.4 |

## Cc1cc(C(=O)O)n[nH]1

| ion formed | atom | deprotonation enthalpy (kJ/mol) |
| --- | --- | --- |
| Cc1cc(C(=O)O)n[n-]1 | N | 1400.9 |
| Cc1cc(C(=O)[O-])n[nH]1 | O | 1452.4 |